**Electron affinities of radicals, calculated (isolated molecules, 298.15 K, from a machine-learned potential, ±2 kJ/mol)**

radical,anion,electron affinity (kJ/mol)
[CH2]C(=O)Nc1cccc(CCCl)c1,[CH2-]C(=O)Nc1cccc(CCCl)c1,201.2
CC(=O)[N]c1cccc(CCCl)c1,CC(=O)[N-]c1cccc(CCCl)c1,275.9